Bond dissociation enthalpy by substituent (calculated, isolated molecules, 298.15 K, ±0.5 kcal/mol)

substituent: molecule, product, bond dissociation enthalpy (kcal/mol)
- 4-(trifluoromethyl)phenyl: O=C(O)CCC(F)c1ccc(C(F)(F)F)cc1, O=C(O)CC[C](F)c1ccc(C(F)(F)F)cc1 + [H], 87.6
- mercapto: O=C(O)CCC(F)S, O=C(O)CC[C](F)S + [H], 96.6
- methoxymethyl: COCC(F)CCC(=O)O, COC[C](F)CCC(=O)O + [H], 98.1
- dimethylamino: CN(C)C(F)CCC(=O)O, CN(C)[C](F)CCC(=O)O + [H], 98.2
- hydroxy: O=C(O)CCC(O)F, O=C(O)CC[C](O)F + [H], 98.5

- bromo: CC(Br)CS(C)(=O)=O, CC(Br)[CH]S(C)(=O)=O + [H], 97.6
- diazomethyl: CC(C=[N+]=[N-])CS(C)(=O)=O, CC([CH]S(C)(=O)=O)C=[N+]=[N-] + [H], 99.2
- cyclopropyl: CC(CS(C)(=O)=O)C1CC1, CC([CH]S(C)(=O)=O)C1CC1 + [H], 99.4
- acetamido: CC(=O)NC(C)CS(C)(=O)=O, CC(=O)NC(C)[CH]S(C)(=O)=O + [H], 100.6
- nitrooxy: CC(CS(C)(=O)=O)O[N+](=O)[O-], CC([CH]S(C)(=O)=O)O[N+](=O)[O-] + [H], 100.6

- vinyl: C=CN1CCN(S(C)(=O)=O)CC1, C=CN1[CH]CN(S(C)(=O)=O)CC1 + [H], 93.1
- aminomethyl: CS(=O)(=O)N1CCN(CN)CC1, CS(=O)(=O)N1C[CH]N(CN)CC1 + [H], 93.7
- carbamoyl: CS(=O)(=O)N1CCN(C(N)=O)CC1, CS(=O)(=O)N1C[CH]N(C(N)=O)CC1 + [H], 93.9
- methylthio: CSN1CCN(S(C)(=O)=O)CC1, CSN1[CH]CN(S(C)(=O)=O)CC1 + [H], 94.4
- amino: CS(=O)(=O)N1CCN(N)CC1, CS(=O)(=O)N1C[CH]N(N)CC1 + [H], 94.4